Distorted molecules, computed positions (Å), relaxed positions (Å), forces (eV/Å, ±0.009) and work on the way back, half of force times distance (eV). Atoms in the order of the SMILES, hydrogens last

COc1ccc([C@](C)(N)C#N)cc1:

atom x y z x0 y0 z0 Fx Fy Fz work
C1 1.280 -2.844 2.979 1.326 -2.851 2.948 1.477 1.624 -2.017 0.060
O2 0.040 -2.271 2.611 0.067 -2.308 2.599 0.041 -1.072 1.465 0.012
C3 0.032 -1.440 1.578 0.039 -1.441 1.555 0.422 -0.048 -0.549 0.008
C4 1.128 -1.082 0.805 1.150 -1.074 0.804 0.818 -1.563 2.075 0.002
C5 0.947 -0.202 -0.188 1.000 -0.170 -0.249 2.896 2.028 -4.084 0.234
C6 -0.287 0.296 -0.610 -0.237 0.369 -0.563 1.440 1.730 0.216 0.104
C7 -0.418 1.466 -1.655 -0.421 1.406 -1.659 -0.613 -2.896 0.307 0.087
C8 -0.492 2.798 -1.062 -0.551 2.808 -1.055 -3.788 1.521 2.233 0.127
N9 -1.668 1.206 -2.350 -1.646 1.116 -2.403 -0.448 -4.882 -1.013 0.242
C10 0.689 1.412 -2.572 0.760 1.404 -2.559 4.772 0.184 -2.989 0.149
N11 1.659 1.449 -3.278 1.654 1.424 -3.295 -3.469 -0.211 2.320 -0.008
C12 -1.327 -0.029 0.214 -1.348 -0.010 0.200 -3.030 0.965 -0.809 0.047
C13 -1.181 -0.917 1.242 -1.214 -0.905 1.244 -0.995 0.318 0.127 0.018
H14 2.032 -2.018 3.193 2.031 -2.064 3.222 -0.824 -1.125 0.002 0.026
H15 1.185 -3.521 3.769 1.148 -3.492 3.803 -0.608 -0.517 1.410 0.028
H16 1.655 -3.441 2.132 1.742 -3.440 2.129 0.095 0.264 0.139 0.004
H17 2.108 -1.492 1.060 2.128 -1.477 1.017 -0.314 0.370 -0.336 0.007
H18 1.930 0.106 -0.792 1.873 0.101 -0.828 -2.312 -0.612 1.245 0.045
H19 -0.724 3.576 -1.807 -0.695 3.549 -1.839 0.499 -0.257 0.288 0.006
H20 -1.430 2.807 -0.315 -1.411 2.818 -0.390 1.791 -0.121 -1.698 0.080
H21 0.299 3.023 -0.408 0.344 3.061 -0.491 1.358 0.458 0.308 0.026
H22 -1.586 0.185 -2.875 -1.587 0.200 -2.828 -0.215 2.789 2.232 0.073
H23 -1.723 1.699 -3.182 -1.765 1.790 -3.149 -0.121 2.098 -1.658 0.071
H24 -2.363 0.424 0.032 -2.320 0.395 -0.042 1.633 -0.762 0.180 0.039
H25 -2.046 -1.173 1.798 -2.066 -1.207 1.835 -0.507 -0.279 0.603 0.021

Sum of the work: 1.508 eV. Energy above the relaxed shape: 1.610 eV

CC[C@H]1NC(=O)[C@H]1COC:

atom x y z x0 y0 z0 Fx Fy Fz work
C1 -0.441 2.900 0.053 -0.445 2.927 0.000 2.389 1.131 -3.285 0.098
C2 0.057 1.442 0.152 0.011 1.478 0.101 -1.873 1.120 -3.242 0.146
C3 -1.097 0.481 0.080 -1.161 0.522 0.090 -2.163 3.156 1.432 0.141
N4 -1.915 0.463 -1.176 -1.848 0.399 -1.207 6.493 -7.585 3.826 0.401
C5 -1.595 -0.893 -1.385 -1.660 -0.949 -1.333 -1.640 -2.074 1.252 0.144
O6 -1.973 -1.821 -2.110 -1.987 -1.749 -2.170 0.868 2.559 0.645 0.067
C7 -0.872 -0.956 0.033 -0.888 -1.008 -0.004 1.003 -3.476 -1.425 0.109
C8 0.588 -1.522 -0.068 0.527 -1.505 -0.105 -3.870 0.204 -2.612 0.168
O9 1.131 -1.440 1.118 1.130 -1.398 1.167 0.107 0.760 3.812 0.109
C10 2.413 -1.858 1.195 2.454 -1.883 1.149 0.816 -2.854 -5.254 0.173
H11 0.500 3.608 0.017 0.402 3.609 0.007 -1.850 -1.242 -0.012 0.090
H12 -1.052 3.260 0.799 -1.095 3.191 0.835 -1.154 0.287 2.199 0.054
H13 -1.065 3.140 -0.886 -0.999 3.100 -0.923 1.220 -0.688 1.029 0.035
H14 0.566 1.332 1.037 0.573 1.317 1.021 1.413 -0.572 1.913 -0.006
H15 0.665 1.226 -0.750 0.675 1.243 -0.731 0.190 0.253 0.741 0.010
H16 -1.842 0.753 0.836 -1.852 0.765 0.900 0.434 -0.035 0.467 0.013
H17 -2.425 0.928 -1.725 -2.433 1.029 -1.732 -4.785 5.378 -4.823 0.308
H18 -1.406 -1.602 0.788 -1.428 -1.578 0.750 0.226 0.914 -0.915 0.026
H19 1.053 -0.950 -0.819 1.098 -0.932 -0.845 1.259 1.027 -0.975 0.050
H20 0.547 -2.523 -0.499 0.515 -2.550 -0.437 -0.153 -0.474 0.239 0.016
H21 3.035 -1.375 0.422 3.081 -1.292 0.474 0.096 0.451 0.505 0.034
H22 2.785 -1.800 2.111 2.843 -1.803 2.160 1.448 0.671 3.872 0.136
H23 2.534 -2.957 0.858 2.485 -2.929 0.830 -0.474 1.089 0.612 0.018

Sum of the work: 2.340 eV. Energy above the relaxed shape: 2.254 eV

COC(=O)COC(=O)/C=C/S(C)(=O)=O:

atom x y z x0 y0 z0 Fx Fy Fz work
C1 -0.641 -1.342 4.621 -0.615 -1.398 4.642 21.315 -3.608 5.209 0.433
O2 -0.210 -0.218 4.067 -0.129 -0.168 4.084 3.638 5.534 0.316 0.288
C3 -0.422 0.066 2.810 -0.461 0.026 2.805 -2.412 -1.769 -0.943 0.085
O4 -1.027 -0.759 2.114 -1.112 -0.728 2.137 1.289 2.200 0.486 -0.015
C5 0.089 1.501 2.427 0.089 1.356 2.332 -2.937 -1.872 -2.511 0.255
O6 -0.127 1.396 0.845 -0.171 1.540 0.952 -5.055 7.380 6.567 0.994
C7 0.793 0.894 0.198 0.580 0.771 0.144 -6.200 1.855 -7.261 0.742
O8 1.335 0.028 0.647 1.460 0.046 0.530 8.551 -7.410 2.343 0.331
C9 0.107 1.037 -1.302 0.175 0.953 -1.271 9.582 -5.352 -1.966 0.520
C10 0.962 0.349 -2.343 0.805 0.275 -2.226 -8.342 5.820 2.069 0.561
S11 0.321 0.500 -4.004 0.377 0.516 -3.916 12.380 -5.403 -0.007 0.303
C12 -0.192 -1.053 -4.428 -0.270 -1.058 -4.378 -3.908 2.621 -3.527 0.058
O13 -0.752 1.274 -3.996 -0.685 1.475 -3.979 -7.470 6.584 -0.374 0.408
O14 1.613 0.689 -4.746 1.596 0.726 -4.635 -3.175 0.470 0.916 0.087
H15 -0.227 -2.184 4.038 -0.205 -2.241 4.095 0.199 -0.087 0.834 0.028
H16 -1.414 -1.338 4.436 -1.700 -1.429 4.590 -24.429 -0.919 -4.599 3.181
H17 -0.453 -1.386 5.706 -0.278 -1.404 5.670 0.240 0.152 -0.759 0.033
H18 -0.557 2.399 2.867 -0.422 2.163 2.850 1.821 -2.112 -1.210 0.382
H19 1.138 1.394 2.507 1.155 1.399 2.542 1.066 0.948 0.658 0.023
H20 -0.542 1.738 -1.556 -0.630 1.636 -1.501 -2.957 2.899 -0.704 -0.037
H21 1.551 -0.347 -1.996 1.621 -0.404 -2.018 3.566 -3.470 1.164 0.211
H22 -0.476 -1.037 -5.532 -0.510 -0.979 -5.436 0.456 0.133 1.391 0.063
H23 0.468 -1.731 -4.272 0.493 -1.816 -4.221 4.578 -4.217 0.877 0.259
H24 -1.042 -1.277 -3.882 -1.164 -1.262 -3.795 -1.795 -0.379 1.030 0.151

Sum of the work: 9.344 eV. Energy above the relaxed shape: 9.028 eV